# Computed geometry (isolated molecules, Å, at the energy minimum)

16
C5H8O2S
O -1.2285 -2.2511 0.6280
C 0.0972 0.0411 0.5285
H 2.2366 0.0784 -1.4123
S -0.9566 -1.1577 -0.3300
H -0.4212 0.3612 1.4315
H -3.1753 -0.6339 -0.9239
C 0.6048 1.1275 -0.4301
O 0.0758 2.0709 -0.9449
H -2.7268 0.0679 0.6539
C 1.5578 -0.4579 0.6479
H 1.6943 -1.5108 0.4161
H 1.9848 -0.2490 1.6238
C 2.0099 0.5406 -0.4522
H 2.8011 1.2419 -0.1977
C -2.4049 -0.1025 -0.3718
H -2.1489 0.8334 -0.8669

Structure: C[S@](=O)[C@H]1CCC1=O